Calculated bond dissociation enthalpies (gas phase, 298.15 K, some bonds left out, ±0.5 kcal/mol):

NCC(O)C(=O)OCF:

bond,radicals formed,bond dissociation enthalpy (kcal/mol)
C-C,[CH2]N + O=C([CH]O)OCF,69.1
C-H,NC[C](O)C(=O)OCF + hydrogen atom ([H]),83.3
C-C,NC[CH]O + O=[C]OCF,87.7
C-N,amino radical ([NH2]) + [CH2]C(O)C(=O)OCF,87.9
C-O,NC[CH]C(=O)OCF + hydroxyl radical ([OH]),90.2
C-H,N[CH]C(O)C(=O)OCF + hydrogen atom ([H]),92.3
C-O,NCC(O)C([O])=O + [CH2]F,93.3
C-O,NCC(O)[C]=O + [O]CF,94.9
N-H,[NH]CC(O)C(=O)OCF + hydrogen atom ([H]),101.0
C-H,NCC(O)C(=O)O[CH]F + hydrogen atom ([H]),102.5
O-H,NCC([O])C(=O)OCF + hydrogen atom ([H]),109.1
C-F,[CH2]OC(=O)C(O)CN + fluorine atom ([F]),114.3

NCC(O)C(=O)OCO:

bond,radicals formed,bond dissociation enthalpy (kcal/mol)
C-C,[CH2]N + O=C([CH]O)OCO,70.3
C-H,NC[C](O)C(=O)OCO + hydrogen atom ([H]),85.7
C-N,amino radical ([NH2]) + [CH2]C(O)C(=O)OCO,88.9
C-C,NC[CH]O + O=[C]OCO,89.6
C-O,NC[CH]C(=O)OCO + hydroxyl radical ([OH]),91.7
C-H,N[CH]C(O)C(=O)OCO + hydrogen atom ([H]),93.1
C-O,NCC(O)C([O])=O + [CH2]O,93.7
C-H,NCC(O)C(=O)O[CH]O + hydrogen atom ([H]),98.7
C-O,NCC(O)[C]=O + [O]CO,100.6
C-O,[CH2]OC(=O)C(O)CN + hydroxyl radical ([OH]),101.2
N-H,[NH]CC(O)C(=O)OCO + hydrogen atom ([H]),102.4
O-H,NCC(O)C(=O)OC[O] + hydrogen atom ([H]),107.5
O-H,NCC([O])C(=O)OCO + hydrogen atom ([H]),110.5

NCCOC(=O)C(O)Br:

bond,radicals formed,bond dissociation enthalpy (kcal/mol)
C-Br,NCCOC(=O)[CH]O + bromine atom ([Br]),56.3
C-C,[CH2]N + [CH2]OC(=O)C(O)Br,84.5
C-N,amino radical ([NH2]) + [CH2]COC(=O)C(O)Br,87.5
C-C,NCCO[C]=O + O[CH]Br,89.4
C-H,N[CH]COC(=O)C(O)Br + hydrogen atom ([H]),89.8
C-H,NCCOC(=O)[C](O)Br + hydrogen atom ([H]),91.9
C-O,NCCOC(=O)[CH]Br + hydroxyl radical ([OH]),93.1
C-H,NC[CH]OC(=O)C(O)Br + hydrogen atom ([H]),99.2
N-H,[NH]CCOC(=O)C(O)Br + hydrogen atom ([H]),101.1
C-O,NCC[O] + O=[C]C(O)Br,103.0
O-H,NCCOC(=O)C([O])Br + hydrogen atom ([H]),110.8

NCCOC(=O)C(O)Cl:

bond,radicals formed,bond dissociation enthalpy (kcal/mol)
C-Cl,NCCOC(=O)[CH]O + chlorine atom ([Cl]),70.3
C-C,[CH2]N + [CH2]OC(=O)C(O)Cl,84.6
C-N,amino radical ([NH2]) + [CH2]COC(=O)C(O)Cl,87.6
C-H,NCCOC(=O)[C](O)Cl + hydrogen atom ([H]),88.0
C-C,NCCO[C]=O + O[CH]Cl,88.4
C-H,N[CH]COC(=O)C(O)Cl + hydrogen atom ([H]),89.5
C-O,NCCOC(=O)[CH]Cl + hydroxyl radical ([OH]),92.1
C-H,NC[CH]OC(=O)C(O)Cl + hydrogen atom ([H]),99.5
N-H,[NH]CCOC(=O)C(O)Cl + hydrogen atom ([H]),101.2
C-O,NCC[O] + O=[C]C(O)Cl,103.2
O-H,NCCOC(=O)C([O])Cl + hydrogen atom ([H]),111.7

NCCOC(=O)C(O)S:

bond,radicals formed,bond dissociation enthalpy (kcal/mol)
C-S,NCCOC(=O)[CH]O + sulfanyl radical ([SH]),59.1
C-O,NCCOC(=O)[CH]S + hydroxyl radical ([OH]),80.2
C-H,NCCOC(=O)[C](O)S + hydrogen atom ([H]),81.8
C-C,[CH2]N + [CH2]OC(=O)C(O)S,83.6
C-C,NCCO[C]=O + O[CH]S,85.0
C-N,amino radical ([NH2]) + [CH2]COC(=O)C(O)S,86.8
S-H,NCCOC(=O)C(O)[S] + hydrogen atom ([H]),87.9
C-H,N[CH]COC(=O)C(O)S + hydrogen atom ([H]),89.5
C-H,NC[CH]OC(=O)C(O)S + hydrogen atom ([H]),99.0
N-H,[NH]CCOC(=O)C(O)S + hydrogen atom ([H]),100.9
C-O,NCC[O] + O=[C]C(O)S,101.2
O-H,NCCOC(=O)C([O])S + hydrogen atom ([H]),106.9

NCCOC(=O)C(O)c1ccccc1:

bond,radicals formed,bond dissociation enthalpy (kcal/mol)
C-H,NCCOC(=O)[C](O)c1ccccc1 + hydrogen atom ([H]),77.2
C-C,NCCO[C]=O + O[CH]c1ccccc1,78.9
C-O,NCCOC(=O)[CH]c1ccccc1 + hydroxyl radical ([OH]),81.2
C-C,[CH2]N + [CH2]OC(=O)C(O)c1ccccc1,84.8
C-N,amino radical ([NH2]) + [CH2]COC(=O)C(O)c1ccccc1,88.0
C-C,NCCOC(=O)[CH]O + phenyl radical ([c]1ccccc1),88.8
C-H,N[CH]COC(=O)C(O)c1ccccc1 + hydrogen atom ([H]),89.9
C-H,NC[CH]OC(=O)C(O)c1ccccc1 + hydrogen atom ([H]),99.2
N-H,[NH]CCOC(=O)C(O)c1ccccc1 + hydrogen atom ([H]),101.7
C-O,NCC[O] + O=[C]C(O)c1ccccc1,103.1
O-H,NCCOC(=O)C([O])c1ccccc1 + hydrogen atom ([H]),111.2
C-H,NCCOC(=O)C(O)c1c[c]ccc1 + hydrogen atom ([H]),112.8
C-H,NCCOC(=O)C(O)c1[c]cccc1 + hydrogen atom ([H]),113.1
C-H,NCCOC(=O)C(O)c1cc[c]cc1 + hydrogen atom ([H]),113.1

NCOC(=O)C(O)Br:

bond,radicals formed,bond dissociation enthalpy (kcal/mol)
C-Br,NCOC(=O)[CH]O + bromine atom ([Br]),56.0
C-C,NCO[C]=O + O[CH]Br,88.3
C-H,NCOC(=O)[C](O)Br + hydrogen atom ([H]),91.4
C-N,amino radical ([NH2]) + [CH2]OC(=O)C(O)Br,92.1
C-O,NCOC(=O)[CH]Br + hydroxyl radical ([OH]),92.5
C-H,N[CH]OC(=O)C(O)Br + hydrogen atom ([H]),97.4
C-O,NC[O] + O=[C]C(O)Br,102.2
N-H,[NH]COC(=O)C(O)Br + hydrogen atom ([H]),104.4
O-H,NCOC(=O)C([O])Br + hydrogen atom ([H]),110.4

NCOC(=O)C(O)C(=O)O:

bond,radicals formed,bond dissociation enthalpy (kcal/mol)
C-C,NCO[C]=O + O=C(O)[CH]O,74.1
C-C,NCOC(=O)[CH]O + O=[C]O,74.7
C-H,NCOC(=O)[C](O)C(=O)O + hydrogen atom ([H]),77.7
C-O,NCOC(=O)[CH]C(=O)O + hydroxyl radical ([OH]),86.9
C-O,[CH2]N + [O]C(=O)C(O)C(=O)O,91.2
C-N,amino radical ([NH2]) + [CH2]OC(=O)C(O)C(=O)O,92.7
C-H,N[CH]OC(=O)C(O)C(=O)O + hydrogen atom ([H]),99.4
C-O,NC[O] + O=[C]C(O)C(=O)O,101.1
N-H,[NH]COC(=O)C(O)C(=O)O + hydrogen atom ([H]),104.8
C-O,NCOC(=O)C(O)[C]=O + hydroxyl radical ([OH]),109.6
O-H,NCOC(=O)C(O)C([O])=O + hydrogen atom ([H]),111.6
O-H,NCOC(=O)C([O])C(=O)O + hydrogen atom ([H]),112.8